Calculated positions (Å), a relaxed molecule. Atoms in the order of the SMILES, hydrogens last

**C=C[C@H](C[C@@H](C=C)[S@@](C)=O)C(=O)OC**

Bonds of each atom but hydrogen, with their lengths:
C1: C2 1.33, H15 1.09, H16 1.08
C2: C1 1.33, C3 1.51, H17 1.08
C3: C2 1.51, C4 1.53, C11 1.52, H18 1.10
C4: C3 1.53, C5 1.53, H19 1.09, H20 1.09
C5: C4 1.53, C6 1.50, S8 1.84, H21 1.09
C6: C5 1.50, C7 1.33, H22 1.09
C7: C6 1.33, H23 1.08, H24 1.08
S8: C5 1.84, C9 1.80, O10 1.48
C9: S8 1.80, H25 1.09, H26 1.08, H27 1.10
O10: S8 1.48
C11: C3 1.52, O12 1.20, O13 1.34
O12: C11 1.20
O13: C11 1.34, C14 1.44
C14: O13 1.44, H28 1.09, H29 1.08, H30 1.09

atom x y z
C1 0.94 -2.56 -0.11
C2 0.49 -1.79 -1.10
C3 -0.23 -0.47 -0.92
C4 -0.22 0.07 0.51
C5 1.17 0.58 0.90
C6 1.45 1.98 0.45
C7 2.62 2.39 -0.03
S8 1.45 0.42 2.71
C9 0.15 1.52 3.28
O10 1.02 -0.95 3.07
C11 -1.66 -0.63 -1.40
O12 -2.64 -0.55 -0.71
O13 -1.69 -0.88 -2.72
C14 -3.01 -1.10 -3.25
H15 1.43 -3.50 -0.35
H16 0.85 -2.30 0.93
H17 0.61 -2.10 -2.13
H18 0.24 0.26 -1.59
H19 -0.94 0.88 0.58
H20 -0.54 -0.71 1.20
H21 1.94 -0.09 0.51
H22 0.63 2.69 0.54
H23 2.78 3.41 -0.33
H24 3.45 1.70 -0.14
H25 0.34 2.54 2.95
H26 0.18 1.47 4.36
H27 -0.82 1.16 2.92
H28 -3.63 -0.22 -3.08
H29 -2.87 -1.27 -4.31
H30 -3.47 -1.96 -2.77